**Proton affinities, computed (gas phase, 298.15 K, from a machine-learned potential, ±0.5 kcal/mol)**

**CC(C)(C)C1CCC(=O)N1**

ion formed: atom; proton affinity (kcal/mol)
- CC(C)(C)C1CCC(=[OH+])N1: O; 217.2

**CNC(=O)C(N)CC#N**

- CNC(=[OH+])C(N)CC#N: O; 214.0
- CNC(=O)C([NH3+])CC#N: N; 212.3